## Calculated bond dissociation enthalpy by substituent (isolated molecules, 298.15 K, ±0.4 kcal/mol)

substituent: molecule; product; bond dissociation enthalpy (kcal/mol)
amino: NC1=CC1CCl; NC1=C[C]1CCl + [H]; 93.3
difluoromethyl: FC(F)C1=CC1CCl; FC(F)C1=C[C]1CCl + [H]; 99.3
aminomethyl: NCC1=CC1CCl; NCC1=C[C]1CCl + [H]; 97.0
chloromethyl: ClCC1=CC1CCl; ClC[C]1C=C1CCl + [H]; 98.4
H: ClCC1C=C1; ClC[C]1C=C1 + [H]; 97.7
ethyl: CCC1=CC1CCl; CCC1=C[C]1CCl + [H]; 96.5
methoxy: COC1=CC1CCl; COC1=C[C]1CCl + [H]; 97.8